## Proton affinities, computed (gas phase, 298.15 K, ±0.6 kcal/mol)

### CCCNc1cccc(C#N)c1

ion formed: atom; proton affinity (kcal/mol)
CCC[NH2+]c1cccc(C#N)c1: N; 212.1
CCCNc1cccc(C#[NH+])c1: N; 200.7

### CCCNc1cccc(C(=O)O)c1

CCC[NH2+]c1cccc(C(=O)O)c1: N; 218.8
CCCNc1cccc(C(O)=[OH+])c1: O; 204.3

### CCCNc1cccc(C(=O)OC)c1

CCC[NH2+]c1cccc(C(=O)OC)c1: N; 220.7
CCCNc1cccc(C(=[OH+])OC)c1: O; 208.7

### CCCNc1cccc(C)c1

CCC[NH2+]c1cccc(C)c1: N; 223.8

### CCCNc1cccc(C2CC2)c1

CCC[NH2+]c1cccc(C2CC2)c1: N; 224.9

### CCCNc1cccc(C=O)c1

CCC[NH2+]c1cccc(C=O)c1: N; 217.3
CCCNc1cccc(C=[OH+])c1: O; 207.8